Distorted molecules, calculated positions (Å) and forces (eV/Å, ±0.009). Atoms in the order of the SMILES, hydrogens last

## C[Si](C)(C)[C@@H](O)CCCl

Energy above the relaxed shape: 3.698 eV

C1: at (2.281, 0.261, 1.077); force (4.172, 2.753, 4.315)
Si2: at (0.857, -0.586, 0.614); force (-3.331, 2.481, -5.488)
C3: at (1.169, -1.794, -0.708); force (3.773, 1.629, 0.687)
C4: at (0.009, -1.238, 1.928); force (-6.852, -1.450, 5.382)
C5: at (-0.503, 0.798, -0.275); force (6.995, -1.467, 0.398)
O6: at (0.410, 1.505, -1.337); force (-2.734, -1.700, 0.545)
C7: at (-1.575, 0.171, -0.998); force (-0.864, 1.653, 2.883)
C8: at (-2.366, 1.258, -1.547); force (-2.180, 2.581, -2.807)
Cl9: at (-3.164, 2.465, -0.279); force (1.001, -1.449, -1.335)
H10: at (2.914, -0.467, 1.806); force (-0.894, 1.557, -1.975)
H11: at (2.125, 1.176, 1.833); force (-0.189, -1.912, -1.444)
H12: at (2.891, 0.761, 0.301); force (-0.037, -0.891, 0.250)
H13: at (1.845, -2.473, -0.224); force (0.626, -0.753, 0.211)
H14: at (1.773, -1.364, -1.531); force (-0.921, -0.292, 0.113)
H15: at (0.355, -2.345, -0.907); force (-2.909, -1.691, -1.423)
H16: at (-0.580, -0.491, 2.620); force (1.752, -0.262, -1.182)
H17: at (0.577, -1.780, 2.681); force (-0.096, -0.587, -0.141)
H18: at (-1.132, -1.750, 1.774); force (3.432, 0.376, -0.311)
H19: at (-0.653, 1.428, 0.578); force (-1.017, 0.864, -0.141)
H20: at (0.996, 1.988, -0.810); force (1.405, 1.219, 0.970)
H21: at (-2.117, -0.301, -0.177); force (-0.532, -0.693, -0.534)
H22: at (-1.238, -0.461, -1.752); force (0.471, -1.267, -1.187)
H23: at (-1.878, 1.892, -2.374); force (-0.096, -0.645, 1.966)
H24: at (-3.185, 0.860, -2.119); force (-0.977, -0.058, 0.248)

## CC(=O)OCC(=O)/C=C/C1CCC1

Energy above the relaxed shape: 0.629 eV

C1: at (4.524, -0.997, 2.775); force (0.842, 2.651, 0.011)
C2: at (3.444, -0.879, 1.771); force (-0.628, -2.634, -2.388)
O3: at (3.134, -1.805, 0.990); force (0.454, 2.258, 1.774)
O4: at (2.868, 0.321, 1.754); force (-0.924, 0.570, -0.314)
C5: at (1.662, 0.424, 0.944); force (1.061, -0.946, 0.981)
C6: at (0.530, -0.318, 1.632); force (-1.163, 0.098, -1.626)
O7: at (0.628, -0.841, 2.699); force (0.589, -0.446, 1.474)
C8: at (-0.763, -0.407, 0.891); force (1.509, 2.333, -2.319)
C9: at (-0.962, 0.210, -0.326); force (-1.848, -1.790, 1.782)
C10: at (-2.307, 0.141, -1.048); force (3.112, 1.634, -1.033)
C11: at (-2.245, -0.331, -2.529); force (-2.499, -1.188, 0.955)
C12: at (-3.317, 0.748, -2.864); force (-0.479, -1.723, 2.287)
C13: at (-2.864, 1.480, -1.581); force (-0.349, 0.731, -0.060)
H14: at (5.128, -1.847, 2.584); force (0.372, -0.665, -0.081)
H15: at (5.154, -0.033, 2.756); force (-0.832, -1.504, -0.053)
H16: at (4.081, -1.009, 3.752); force (-0.198, -0.241, 0.526)
H17: at (1.840, -0.023, -0.021); force (0.075, -0.066, -0.302)
H18: at (1.428, 1.464, 0.856); force (0.041, 0.584, 0.014)
H19: at (-1.556, -0.826, 1.417); force (-1.163, -0.899, 0.713)
H20: at (-0.179, 0.714, -0.829); force (0.698, 0.419, -0.443)
H21: at (-3.001, -0.387, -0.499); force (-1.499, -1.141, 1.167)
H22: at (-2.505, -1.403, -2.670); force (0.245, 0.754, -0.173)
H23: at (-1.340, -0.101, -2.974); force (1.897, 0.358, -0.810)
H24: at (-3.274, 1.228, -3.774); force (0.157, 1.099, -1.965)
H25: at (-4.328, 0.313, -2.718); force (0.549, 0.345, -0.124)
H26: at (-2.046, 2.197, -1.793); force (-0.385, -0.403, 0.111)
H27: at (-3.644, 1.995, -1.000); force (0.367, -0.187, -0.104)

## OCCc1cccc(/C=C/c2ccc(F)cc2)c1

Energy above the relaxed shape: 1.373 eV

O1: at (2.459, -3.411, -0.343); force (-0.017, -0.022, 0.030)
C2: at (2.463, -3.886, 0.990); force (-0.010, 0.006, -0.037)
C3: at (2.096, -2.798, 1.994); force (-0.007, 0.287, -0.211)
C4: at (0.697, -2.296, 1.767); force (-0.647, -3.809, 2.643)
C5: at (-0.399, -3.002, 2.273); force (-0.053, -0.837, 0.587)
C6: at (-1.692, -2.575, 2.006); force (-0.080, -0.014, 0.003)
C7: at (-1.905, -1.441, 1.230); force (-1.036, 0.098, -0.047)
C8: at (-0.830, -0.714, 0.715); force (-4.707, 0.344, -0.110)
C9: at (-1.109, 0.484, -0.080); force (0.422, 0.029, -0.030)
C10: at (-0.202, 1.374, -0.513); force (0.012, -0.025, 0.025)
C11: at (-0.483, 2.574, -1.304); force (-0.025, 0.033, -0.016)
C12: at (-1.734, 2.835, -1.880); force (0.026, -0.011, 0.010)
C13: at (-1.960, 3.992, -2.610); force (-0.010, -0.005, -0.002)
C14: at (-0.921, 4.895, -2.766); force (-0.009, 0.016, -0.006)
F15: at (-1.138, 6.015, -3.473); force (0.009, -0.018, 0.011)
C16: at (0.330, 4.674, -2.224); force (0.012, 0.010, -0.010)
C17: at (0.539, 3.509, -1.498); force (-0.038, -0.029, 0.007)
C18: at (0.297, -1.271, 1.071); force (9.038, 5.733, -4.176)
H19: at (1.577, -3.079, -0.532); force (0.015, 0.017, -0.013)
H20: at (3.476, -4.239, 1.177); force (-0.012, 0.011, 0.011)
H21: at (1.782, -4.735, 1.102); force (-0.002, -0.002, -0.002)
H22: at (2.809, -1.980, 1.899); force (0.001, 0.053, -0.024)
H23: at (2.186, -3.209, 3.002); force (-0.075, 0.028, -0.017)
H24: at (-0.234, -3.884, 2.879); force (-0.103, -0.078, 0.052)
H25: at (-2.536, -3.122, 2.402); force (0.023, 0.011, -0.007)
H26: at (-2.915, -1.109, 1.027); force (-0.102, -0.068, 0.048)
H27: at (-2.157, 0.645, -0.305); force (0.015, -0.078, 0.051)
H28: at (0.841, 1.236, -0.253); force (0.004, -0.054, 0.016)
H29: at (-2.539, 2.124, -1.772); force (-0.005, 0.002, -0.001)
H30: at (-2.920, 4.198, -3.059); force (0.006, 0.002, 0.001)
H31: at (1.117, 5.399, -2.372); force (-0.005, 0.002, -0.002)
H32: at (1.513, 3.321, -1.067); force (0.017, -0.005, 0.008)
H33: at (1.322, -0.629, 0.598); force (-2.659, -1.629, 1.208)

## C=C(C)/C=C/CC(C)(C)C

Energy above the relaxed shape: 8.060 eV

C1: at (-3.360, 0.312, 2.138); force (-5.790, 4.419, -1.875)
C2: at (-2.255, -0.312, 1.861); force (-1.417, 11.695, -4.942)
C3: at (-1.938, -1.363, 2.473); force (3.988, -15.110, 4.943)
C4: at (-1.334, 0.617, 1.185); force (3.564, -7.500, 0.648)
C5: at (-0.108, 0.066, 0.838); force (-2.605, 2.245, 2.574)
C6: at (0.846, 0.921, 0.323); force (-0.505, 3.686, -6.991)
C7: at (1.470, 0.315, -1.314); force (-5.299, -0.694, 2.427)
C8: at (1.951, -1.055, -1.058); force (0.235, -2.260, 4.722)
C9: at (0.227, 0.294, -2.193); force (0.303, -3.949, -0.088)
C10: at (2.482, 1.156, -1.819); force (1.540, 6.279, -1.551)
H11: at (-4.202, -0.077, 2.697); force (0.218, -0.280, 0.216)
H12: at (-3.790, 1.407, 1.487); force (1.819, -3.328, 2.140)
H13: at (-2.719, -1.881, 3.083); force (0.089, 0.790, -0.632)
H14: at (-1.685, -2.416, 1.616); force (-0.318, 2.959, 2.217)
H15: at (-1.082, -1.419, 3.206); force (-0.318, 0.496, -1.207)
H16: at (-1.565, 1.326, 0.563); force (-2.220, 4.507, -2.422)
H17: at (0.175, -0.726, 1.418); force (0.901, -2.489, 0.862)
H18: at (0.223, 2.050, -0.054); force (2.584, -3.123, 1.284)
H19: at (1.866, 0.933, 0.481); force (1.644, 0.726, 2.204)
H20: at (1.289, -1.918, -0.550); force (0.463, 2.589, -0.565)
H21: at (2.275, -1.684, -1.802); force (1.155, -0.538, -2.760)
H22: at (2.826, -0.969, -0.332); force (-0.813, -0.261, -0.798)
H23: at (0.484, -0.162, -3.173); force (-0.106, -0.006, 0.393)
H24: at (-0.260, 1.151, -2.438); force (-0.829, 3.106, -0.269)
H25: at (-0.593, -0.350, -1.746); force (1.132, 0.457, -0.350)
H26: at (2.641, 0.859, -2.815); force (1.222, -0.916, -1.334)
H27: at (3.439, 1.425, -1.277); force (-1.142, -0.991, -0.371)
H28: at (2.079, 2.281, -2.176); force (0.507, -2.505, 1.528)

## C=C[C@@H](N/C=C/C)[Si](C)(C)C

Energy above the relaxed shape: 1.954 eV

C1: at (-0.584, -0.887, -2.350); force (2.620, 5.130, 3.017)
C2: at (0.087, 0.297, -1.805); force (-1.412, -4.055, -2.844)
C3: at (0.218, 0.581, -0.362); force (-3.383, 1.217, -0.139)
N4: at (-0.718, -0.090, 0.554); force (-0.621, -1.880, -0.109)
C5: at (-2.120, 0.151, 0.387); force (2.435, -7.548, 2.217)
C6: at (-3.069, -0.772, 0.626); force (-0.505, 0.208, -0.795)
C7: at (-4.529, -0.466, 0.457); force (-1.240, 1.280, 2.160)
Si8: at (1.868, 0.456, 0.301); force (2.731, -2.190, -0.115)
C9: at (2.208, -1.498, 0.470); force (-1.370, 1.904, 0.441)
C10: at (1.976, 1.229, 1.961); force (1.752, 2.197, 1.890)
C11: at (3.131, 1.148, -0.970); force (-0.311, -1.570, 2.040)
H12: at (-0.553, -1.023, -3.386); force (-0.184, -0.444, -1.202)
H13: at (-1.147, -1.464, -1.654); force (-0.297, -0.575, -0.030)
H14: at (0.664, 0.960, -2.492); force (-0.606, -0.617, 0.514)
H15: at (-0.146, 1.613, -0.246); force (0.590, 0.409, -0.081)
H16: at (-0.583, -1.123, 0.550); force (0.114, 1.122, 0.139)
H17: at (-2.345, 1.022, 0.107); force (-1.785, 6.887, -2.132)
H18: at (-2.877, -1.815, 0.874); force (0.464, 0.281, 0.061)
H19: at (-5.052, -0.551, 1.463); force (0.597, -0.199, -0.857)
H20: at (-5.137, -1.099, -0.182); force (0.448, -0.124, -0.402)
H21: at (-4.749, 0.606, 0.243); force (0.461, -0.732, -0.376)
H22: at (1.593, -1.884, 1.313); force (0.251, 0.024, -0.740)
H23: at (2.020, -1.997, -0.477); force (-0.137, -0.150, 0.109)
H24: at (3.222, -1.617, 0.751); force (1.101, -0.247, 0.196)
H25: at (3.076, 1.106, 2.434); force (-2.495, 0.096, -0.968)
H26: at (1.210, 0.878, 2.682); force (0.588, -0.115, -0.446)
H27: at (1.818, 2.386, 1.943); force (0.306, -1.866, -0.207)
H28: at (2.952, 2.167, -1.078); force (-0.440, 1.772, -0.779)
H29: at (3.099, 0.564, -1.874); force (0.088, 0.074, -0.396)
H30: at (4.106, 1.095, -0.490); force (0.241, -0.288, -0.168)

## C#C[C@@H]1N[C@H]1CO

Energy above the relaxed shape: 2.704 eV

C1: at (-0.086, 2.649, 1.880); force (1.152, 5.239, 2.620)
C2: at (-0.250, 1.663, 1.308); force (-2.932, -8.485, -3.656)
C3: at (-0.610, 0.193, 0.796); force (3.863, 4.968, 0.670)
N4: at (0.700, -0.536, 0.814); force (-5.822, -4.907, -0.262)
C5: at (0.245, -0.128, -0.401); force (-1.134, -1.243, -3.199)
C6: at (-0.357, -1.224, -1.397); force (-6.124, 8.615, 1.555)
O7: at (0.463, -1.975, -1.973); force (5.802, -5.136, -0.277)
H8: at (0.155, 3.585, 2.284); force (0.061, 0.514, 0.331)
H9: at (-1.617, -0.157, 1.047); force (0.891, -0.444, -0.016)
H10: at (1.513, -0.308, 1.173); force (4.112, 2.363, 2.430)
H11: at (0.914, 0.511, -0.960); force (-0.495, 1.036, 0.030)
H12: at (-1.196, -1.659, -0.866); force (-0.255, -0.732, 0.273)
H13: at (-0.880, -0.505, -2.210); force (0.858, -1.510, 1.499)
H14: at (0.931, -2.326, -1.154); force (0.024, -0.275, -2.002)